Torsional energies (computed, isolated molecules, the rest relaxed at each angle, atoms numbered as in the SMILES, hydrogens last, ±0.004 eV)

**O=CC1=CCC1**

O1-C2-C3-C4 angle (degrees),torsional energy (eV)
0,0.091
60,0.222
120,0.197
180,0.000
240,0.197
300,0.222

**C[N+](C)([O-])CC[SiH3]**

C1-N2-C5-C6 angle (degrees),torsional energy (eV)
0,0.296
60,0.000
120,0.213
180,0.000
240,0.213
300,0.000

**N#Cc1ccc(-c2cc(S)[nH]n2)cc1**

C5-C6-C7-C8 angle (degrees),torsional energy (eV)
0,0.000
60,0.104
120,0.102
180,0.000
240,0.102
300,0.104

**C=CCF**

C1-C2-C3-F4 angle (degrees),torsional energy (eV)
0,0.000
60,0.116
120,0.007
180,0.089
240,0.007
300,0.116

**C/C=C/CC=O**

C3-C4-C5-O6 angle (degrees),torsional energy (eV)
0,0.006
60,0.052
120,0.000
180,0.046
240,0.000
300,0.052